**Calculated enthalpies of isomers (isolated molecules, 298.15 K)**

**C19H33NO2S (±0.3 kcal/mol)**

isomer: relative enthalpy (kcal/mol)
- O[C@H]([C@@H]1C[C@H](CSC2CCCC2)C1)N1CC[C@@H]2COCCC[C@H]21: 2.0
- O[C@H]([C@@H]1C[C@H](CSC2CCCC2)C1)N1CC[C@H]2COCCC[C@@H]21: 2.1
- O[C@H]([C@@H]1C[C@H](CSC2CCCC2)C1)N1CC[C@H]2COCCC[C@H]21: 0.0
- O[C@H]([C@@H]1C[C@@H](CSC2CCCC2)C1)N1CC[C@H]2COCCC[C@@H]21: 3.5

**C12H14O2S (±0.2 kcal/mol)**

- C=C[C@H](S)OC/C=C/Oc1ccccc1: 0.2
- C=C[C@H](S)OC/C=C\Oc1ccccc1: 0.0

**C9H13NO3S (±0.2 kcal/mol)**

- C=C[C@H](CC(=O)O)S/C=C\NC(C)=O: 0.0
- C=C[C@H](CC(=O)O)S/C=C/NC(C)=O: 2.1

**C2H4F4OSi (±0.4 kcal/mol)**

- FCO[SiH2]C(F)(F)F: 51.9
- F[SiH2]OCC(F)(F)F: 0.0
- F[SiH2]COC(F)(F)F: 28.7

**C10H16N2 (±0.5 kcal/mol)**

- CN(C)CCc1ccc(N)cc1: 12.3
- CC(C)CNc1cccc(N)c1: 0.0
- CC(C)(C)c1ccc(CN)nc1: 2.5
- NC[C@H](N)CCc1ccccc1: 4.0
- CN(C)[C@H](CN)c1ccccc1: 17.3
- CCc1cccnc1CCCN: 4.0
- CN(C)c1cccc(CCN)c1: 14.1
- CN(C)c1[nH]cc2c1CCCC2: 15.3
- C=C[C@H](C#CC)N/C=C\N(C)C: 84.5
- CCc1ccnnc1C(C)(C)C: 25.7
- N#C[C@](N)(CC1CCC1)C1CC1: 46.0
- CC(C)c1cncc(N(C)C)c1: 14.3

**C12H17N3O6S (±0.3 kcal/mol)**

- N[C@]1(CC(=O)[C@H]2CO2)CC[C@@H](C#C/C=N/O)[C@H](S(N)(=O)=O)O1: 4.3
- N[C@]1(CC(=O)[C@H]2CO2)CC[C@@H](C#C/C=N/O)[C@@H](S(N)(=O)=O)O1: 0.0
- N[C@]1(CC(=O)[C@H]2CO2)CC[C@H](C#C/C=N/O)[C@H](S(N)(=O)=O)O1: 4.5
- N[C@]1(CC(=O)[C@H]2CO2)CC[C@H](C#C/C=N/O)[C@@H](S(N)(=O)=O)O1: 1.2